Calculated bond dissociation enthalpies (gas phase, 298.15 K, some bonds left out, machine-learned potential, ±0.5 kcal/mol)

CCOC(=O)C(N)C(C)C:

{"bond": "C-C", "radicals_formed": "CCOC(=O)[CH]N + isopropyl radical (C[CH]C)", "bond_dissociation_enthalpy_kcal_per_mol": 69.3}
{"bond": "C-N", "radicals_formed": "CCOC(=O)[CH]C(C)C + amino radical ([NH2])", "bond_dissociation_enthalpy_kcal_per_mol": 80.6}
{"bond": "C-H", "radicals_formed": "CCOC(=O)[C](N)C(C)C + hydrogen atom ([H])", "bond_dissociation_enthalpy_kcal_per_mol": 80.7}
{"bond": "C-C", "radicals_formed": "CCO[C]=O + CC(C)[CH]N", "bond_dissociation_enthalpy_kcal_per_mol": 86.6}
{"bond": "C-C", "radicals_formed": "C[CH]C(N)C(=O)OCC + methyl radical ([CH3])", "bond_dissociation_enthalpy_kcal_per_mol": 89.0}
{"bond": "C-C", "radicals_formed": "methyl radical ([CH3]) + [CH2]OC(=O)C(N)C(C)C", "bond_dissociation_enthalpy_kcal_per_mol": 90.4}
{"bond": "C-H", "radicals_formed": "CCOC(=O)C(N)[C](C)C + hydrogen atom ([H])", "bond_dissociation_enthalpy_kcal_per_mol": 97.6}
{"bond": "C-H", "radicals_formed": "C[CH]OC(=O)C(N)C(C)C + hydrogen atom ([H])", "bond_dissociation_enthalpy_kcal_per_mol": 98.2}
{"bond": "C-O", "radicals_formed": "CC[O] + CC(C)C(N)[C]=O", "bond_dissociation_enthalpy_kcal_per_mol": 99.7}
{"bond": "N-H", "radicals_formed": "CCOC(=O)C([NH])C(C)C + hydrogen atom ([H])", "bond_dissociation_enthalpy_kcal_per_mol": 100.6}
{"bond": "C-H", "radicals_formed": "[CH2]C(C)C(N)C(=O)OCC + hydrogen atom ([H])", "bond_dissociation_enthalpy_kcal_per_mol": 102.0}
{"bond": "C-H", "radicals_formed": "[CH2]COC(=O)C(N)C(C)C + hydrogen atom ([H])", "bond_dissociation_enthalpy_kcal_per_mol": 102.7}

NC(=O)[SiH2]CCc1ccccc1:

{"bond": "C-C", "radicals_formed": "[CH2][SiH2]C(N)=O + benzyl radical ([CH2]c1ccccc1)", "bond_dissociation_enthalpy_kcal_per_mol": 76.5}
{"bond": "C-Si", "radicals_formed": "N[C]=O + [SiH2]CCc1ccccc1", "bond_dissociation_enthalpy_kcal_per_mol": 80.3}
{"bond": "C-H", "radicals_formed": "NC(=O)[SiH2]C[CH]c1ccccc1 + hydrogen atom ([H])", "bond_dissociation_enthalpy_kcal_per_mol": 86.4}
{"bond": "C-Si", "radicals_formed": "NC(=O)[SiH2] + [CH2]Cc1ccccc1", "bond_dissociation_enthalpy_kcal_per_mol": 88.9}
{"bond": "Si-H", "radicals_formed": "NC(=O)[SiH]CCc1ccccc1 + hydrogen atom ([H])", "bond_dissociation_enthalpy_kcal_per_mol": 92.1}
{"bond": "C-N", "radicals_formed": "amino radical ([NH2]) + O=[C][SiH2]CCc1ccccc1", "bond_dissociation_enthalpy_kcal_per_mol": 93.2}
{"bond": "C-H", "radicals_formed": "NC(=O)[SiH2][CH]Cc1ccccc1 + hydrogen atom ([H])", "bond_dissociation_enthalpy_kcal_per_mol": 97.3}
{"bond": "C-C", "radicals_formed": "[CH2]C[SiH2]C(N)=O + phenyl radical ([c]1ccccc1)", "bond_dissociation_enthalpy_kcal_per_mol": 101.8}
{"bond": "N-H", "radicals_formed": "[NH]C(=O)[SiH2]CCc1ccccc1 + hydrogen atom ([H])", "bond_dissociation_enthalpy_kcal_per_mol": 106.2}
{"bond": "C-H", "radicals_formed": "NC(=O)[SiH2]CCc1c[c]ccc1 + hydrogen atom ([H])", "bond_dissociation_enthalpy_kcal_per_mol": 112.5}
{"bond": "C-H", "radicals_formed": "NC(=O)[SiH2]CCc1[c]cccc1 + hydrogen atom ([H])", "bond_dissociation_enthalpy_kcal_per_mol": 112.6}
{"bond": "C-H", "radicals_formed": "NC(=O)[SiH2]CCc1cc[c]cc1 + hydrogen atom ([H])", "bond_dissociation_enthalpy_kcal_per_mol": 112.9}

Oc1cc2cccc(C3CC3)c2[nH]1:

{"bond": "O-H", "radicals_formed": "[O]c1cc2cccc(C3CC3)c2[nH]1 + hydrogen atom ([H])", "bond_dissociation_enthalpy_kcal_per_mol": 69.1}
{"bond": "N-H", "radicals_formed": "OC1=Cc2cccc(C3CC3)c2[N]1 + hydrogen atom ([H])", "bond_dissociation_enthalpy_kcal_per_mol": 82.6}
{"bond": "C-H", "radicals_formed": "Oc1cc2cccc([C]3CC3)c2[nH]1 + hydrogen atom ([H])", "bond_dissociation_enthalpy_kcal_per_mol": 96.5}
{"bond": "C-H", "radicals_formed": "Oc1cc2cccc(C3[CH]C3)c2[nH]1 + hydrogen atom ([H])", "bond_dissociation_enthalpy_kcal_per_mol": 108.8}
{"bond": "C-H", "radicals_formed": "Oc1cc2c[c]cc(C3CC3)c2[nH]1 + hydrogen atom ([H])", "bond_dissociation_enthalpy_kcal_per_mol": 112.7}
{"bond": "C-H", "radicals_formed": "Oc1cc2[c]ccc(C3CC3)c2[nH]1 + hydrogen atom ([H])", "bond_dissociation_enthalpy_kcal_per_mol": 113.2}
{"bond": "C-H", "radicals_formed": "Oc1cc2cc[c]c(C3CC3)c2[nH]1 + hydrogen atom ([H])", "bond_dissociation_enthalpy_kcal_per_mol": 113.4}
{"bond": "C-C", "radicals_formed": "Oc1cc2ccc[c]c2[nH]1 + [CH]1CC1", "bond_dissociation_enthalpy_kcal_per_mol": 113.9}
{"bond": "C-O", "radicals_formed": "hydroxyl radical ([OH]) + [c]1cc2cccc(C3CC3)c2[nH]1", "bond_dissociation_enthalpy_kcal_per_mol": 117.0}
{"bond": "C-H", "radicals_formed": "Oc1[c]c2cccc(C3CC3)c2[nH]1 + hydrogen atom ([H])", "bond_dissociation_enthalpy_kcal_per_mol": 120.5}

C=NN:

{"bond": "N-N", "radicals_formed": "C=[N] + amino radical ([NH2])", "bond_dissociation_enthalpy_kcal_per_mol": 61.2}
{"bond": "N-H", "radicals_formed": "C=N[NH] + hydrogen atom ([H])", "bond_dissociation_enthalpy_kcal_per_mol": 90.3}
{"bond": "C-H", "radicals_formed": "[CH]=NN + hydrogen atom ([H])", "bond_dissociation_enthalpy_kcal_per_mol": 101.4}

ClCC=Cc1cccs1:

{"bond": "C-Cl", "radicals_formed": "chlorine atom ([Cl]) + [CH2]C=Cc1cccs1", "bond_dissociation_enthalpy_kcal_per_mol": 63.6}
{"bond": "C-H", "radicals_formed": "Cl[CH]C=Cc1cccs1 + hydrogen atom ([H])", "bond_dissociation_enthalpy_kcal_per_mol": 78.5}
{"bond": "C-C", "radicals_formed": "[CH2]Cl + [CH]=Cc1cccs1", "bond_dissociation_enthalpy_kcal_per_mol": 100.1}
{"bond": "C-H", "radicals_formed": "ClCC=[C]c1cccs1 + hydrogen atom ([H])", "bond_dissociation_enthalpy_kcal_per_mol": 103.1}
{"bond": "C-H", "radicals_formed": "ClC[C]=Cc1cccs1 + hydrogen atom ([H])", "bond_dissociation_enthalpy_kcal_per_mol": 109.1}
{"bond": "C-H", "radicals_formed": "ClCC=Cc1c[c]cs1 + hydrogen atom ([H])", "bond_dissociation_enthalpy_kcal_per_mol": 115.7}
{"bond": "C-H", "radicals_formed": "ClCC=Cc1[c]ccs1 + hydrogen atom ([H])", "bond_dissociation_enthalpy_kcal_per_mol": 115.7}
{"bond": "C-H", "radicals_formed": "ClCC=Cc1cc[c]s1 + hydrogen atom ([H])", "bond_dissociation_enthalpy_kcal_per_mol": 117.6}
{"bond": "C-C", "radicals_formed": "[CH]=CCCl + [c]1cccs1", "bond_dissociation_enthalpy_kcal_per_mol": 123.3}

OCCCC=S:

{"bond": "C-C", "radicals_formed": "[CH2]CO + [CH2]C=S", "bond_dissociation_enthalpy_kcal_per_mol": 70.2}
{"bond": "C-H", "radicals_formed": "OCC[CH]C=S + hydrogen atom ([H])", "bond_dissociation_enthalpy_kcal_per_mol": 78.3}
{"bond": "C-C", "radicals_formed": "[CH2]CCO + [CH]=S", "bond_dissociation_enthalpy_kcal_per_mol": 85.3}
{"bond": "C-C", "radicals_formed": "[CH2]O + [CH2]CC=S", "bond_dissociation_enthalpy_kcal_per_mol": 86.9}
{"bond": "C-H", "radicals_formed": "OCCC[C]=S + hydrogen atom ([H])", "bond_dissociation_enthalpy_kcal_per_mol": 91.6}
{"bond": "C-O", "radicals_formed": "hydroxyl radical ([OH]) + [CH2]CCC=S", "bond_dissociation_enthalpy_kcal_per_mol": 94.5}
{"bond": "C-H", "radicals_formed": "O[CH]CCC=S + hydrogen atom ([H])", "bond_dissociation_enthalpy_kcal_per_mol": 95.1}
{"bond": "C-H", "radicals_formed": "OC[CH]CC=S + hydrogen atom ([H])", "bond_dissociation_enthalpy_kcal_per_mol": 97.9}
{"bond": "O-H", "radicals_formed": "[O]CCCC=S + hydrogen atom ([H])", "bond_dissociation_enthalpy_kcal_per_mol": 105.1}

CS(=O)(=O)c1ncccc1Cc1ccccc1:

{"bond": "C-S", "radicals_formed": "methyl radical ([CH3]) + O=[S](=O)c1ncccc1Cc1ccccc1", "bond_dissociation_enthalpy_kcal_per_mol": 73.8}
{"bond": "C-S", "radicals_formed": "C[S](=O)=O + [c]1ncccc1Cc1ccccc1", "bond_dissociation_enthalpy_kcal_per_mol": 76.5}
{"bond": "C-H", "radicals_formed": "CS(=O)(=O)c1ncccc1[CH]c1ccccc1 + hydrogen atom ([H])", "bond_dissociation_enthalpy_kcal_per_mol": 84.6}
{"bond": "C-C", "radicals_formed": "[CH2]c1cccnc1S(C)(=O)=O + phenyl radical ([c]1ccccc1)", "bond_dissociation_enthalpy_kcal_per_mol": 92.3}
{"bond": "C-C", "radicals_formed": "CS(=O)(=O)c1[c]cccn1 + benzyl radical ([CH2]c1ccccc1)", "bond_dissociation_enthalpy_kcal_per_mol": 94.5}
{"bond": "C-H", "radicals_formed": "[CH2]S(=O)(=O)c1ncccc1Cc1ccccc1 + hydrogen atom ([H])", "bond_dissociation_enthalpy_kcal_per_mol": 105.1}
{"bond": "C-H", "radicals_formed": "CS(=O)(=O)c1n[c]ccc1Cc1ccccc1 + hydrogen atom ([H])", "bond_dissociation_enthalpy_kcal_per_mol": 108.7}
{"bond": "C-H", "radicals_formed": "CS(=O)(=O)c1ncccc1Cc1c[c]ccc1 + hydrogen atom ([H])", "bond_dissociation_enthalpy_kcal_per_mol": 112.5}
{"bond": "C-H", "radicals_formed": "CS(=O)(=O)c1ncc[c]c1Cc1ccccc1 + hydrogen atom ([H])", "bond_dissociation_enthalpy_kcal_per_mol": 112.8}
{"bond": "C-H", "radicals_formed": "CS(=O)(=O)c1ncccc1Cc1cc[c]cc1 + hydrogen atom ([H])", "bond_dissociation_enthalpy_kcal_per_mol": 112.9}
{"bond": "C-H", "radicals_formed": "CS(=O)(=O)c1ncccc1Cc1[c]cccc1 + hydrogen atom ([H])", "bond_dissociation_enthalpy_kcal_per_mol": 112.9}
{"bond": "C-H", "radicals_formed": "CS(=O)(=O)c1nc[c]cc1Cc1ccccc1 + hydrogen atom ([H])", "bond_dissociation_enthalpy_kcal_per_mol": 113.5}

C=C(C)C=CC=CCl:

{"bond": "C-C", "radicals_formed": "C=[C]C=CC=CCl + methyl radical ([CH3])", "bond_dissociation_enthalpy_kcal_per_mol": 86.7}
{"bond": "C-H", "radicals_formed": "[CH2]C(=C)C=CC=CCl + hydrogen atom ([H])", "bond_dissociation_enthalpy_kcal_per_mol": 91.0}
{"bond": "C-Cl", "radicals_formed": "[CH]=CC=CC(=C)C + chlorine atom ([Cl])", "bond_dissociation_enthalpy_kcal_per_mol": 96.3}
{"bond": "C-H", "radicals_formed": "C=C(C)C=C[C]=CCl + hydrogen atom ([H])", "bond_dissociation_enthalpy_kcal_per_mol": 99.8}
{"bond": "C-H", "radicals_formed": "C=C(C)C=[C]C=CCl + hydrogen atom ([H])", "bond_dissociation_enthalpy_kcal_per_mol": 102.1}
{"bond": "C-H", "radicals_formed": "C=C(C)[C]=CC=CCl + hydrogen atom ([H])", "bond_dissociation_enthalpy_kcal_per_mol": 105.2}
{"bond": "C-H", "radicals_formed": "C=C(C)C=CC=[C]Cl + hydrogen atom ([H])", "bond_dissociation_enthalpy_kcal_per_mol": 109.8}
{"bond": "C-H", "radicals_formed": "[CH]=C(C)C=CC=CCl + hydrogen atom ([H])", "bond_dissociation_enthalpy_kcal_per_mol": 112.7}
{"bond": "C-C", "radicals_formed": "C=[C]C + [CH]=CC=CCl", "bond_dissociation_enthalpy_kcal_per_mol": 116.1}
{"bond": "C-C", "radicals_formed": "[CH]=CC(=C)C + [CH]=CCl", "bond_dissociation_enthalpy_kcal_per_mol": 118.9}